Relaxed molecules, calculated positions (Å). Atoms in no particular order

atom x y z
C1 0.608 2.020 -0.422
O2 -2.986 -0.845 3.253
C3 0.272 -0.322 0.089
C4 -0.337 -1.398 0.956
H5 1.253 -1.700 -1.228
H6 -0.106 -2.379 0.537
C7 0.043 1.024 0.364
H8 0.430 3.063 -0.210
C9 1.648 0.326 -1.795
C10 1.409 1.658 -1.499
C11 -1.823 -1.263 1.106
H12 2.268 0.065 -2.639
H13 0.105 -1.366 1.956
H14 -0.595 1.301 1.194
C15 1.074 -0.658 -0.996
Br16 -2.928 -1.381 -0.421
C17 -2.444 -1.039 2.243
Cl18 2.112 2.894 -2.485

Bonds of each atom but hydrogen, with their lengths:
C1: C7 1.389, H8 1.079, C10 1.390
O2: C17 1.163
C3: C4 1.510, C7 1.393, C15 1.390
C4: C3 1.510, H6 1.091, C11 1.500, H13 1.094
C7: C1 1.389, C3 1.393, H14 1.083
C9: C10 1.385, H12 1.079, C15 1.391
C10: C1 1.390, C9 1.385, Cl18 1.730
C11: C4 1.500, Br16 1.889, C17 1.315
C15: C3 1.390, H5 1.082, C9 1.391
Br16: C11 1.889
C17: O2 1.163, C11 1.315
Cl18: C10 1.730

Double bonds: O2=C17, C11=C17
Aromatic bonds: C1:C7, C1:C10, C3:C7, C3:C15, C9:C10, C9:C15

SMILES: O=C=C(Br)Cc1ccc(Cl)cc1

Atoms in the order of the SMILES: O2, C17, C11, Br16, C4, C3, C15, C9, C10, Cl18, C1, C7


atom x y z
C1 -0.870 1.384 -1.360
H2 -0.765 -0.434 -2.438
H3 -0.704 -1.063 -0.345
H4 1.120 -2.654 0.994
N5 -0.611 0.621 2.090
C6 -1.132 0.581 -2.388
N7 1.646 -2.334 0.196
H8 -1.228 2.406 -1.358
C9 0.079 -0.484 0.153
O10 -0.104 -1.605 2.324
C11 -0.200 -0.610 1.644
O12 -1.014 2.735 1.284
H13 -0.901 0.788 3.041
H14 2.550 -2.730 0.012
H15 0.949 1.423 -0.279
C16 -0.626 1.611 1.113
C17 -0.055 1.003 -0.160
O18 2.164 -0.490 -1.023
C19 1.418 -1.087 -0.274
H20 -1.712 0.937 -3.227

Bonds of each atom but hydrogen, with their lengths:
C1: C6 1.331, H8 1.083, C17 1.500
N5: C11 1.372, H13 1.008, C16 1.391
C6: C1 1.331, H2 1.080, H20 1.080
N7: H4 1.008, H14 1.004, C19 1.352
C9: H3 1.094, C11 1.522, C17 1.525, C19 1.529
O10: C11 1.209
C11: N5 1.372, C9 1.522, O10 1.209
O12: C16 1.201
C16: N5 1.391, O12 1.201, C17 1.522
C17: C1 1.500, C9 1.525, H15 1.095, C16 1.522
O18: C19 1.214
C19: N7 1.352, C9 1.529, O18 1.214

Double bonds: C1=C6, O10=C11, O12=C16, O18=C19

SMILES: C=C[C@H]1C(=O)NC(=O)[C@@H]1C(N)=O

Atoms in the order of the SMILES: C6, C1, C17, C16, O12, N5, C11, O10, C9, C19, N7, O18


atom x y z
Cl1 -0.883 -3.856 0.512
C2 -0.551 -0.045 -0.938
H3 -0.100 -2.772 -1.415
H4 -1.614 0.125 -1.105
H5 -0.092 -0.323 -1.888
C6 -0.389 -1.213 0.044
H7 -1.809 -2.389 -1.061
C8 0.645 2.126 0.043
H9 1.830 3.855 -0.176
C10 -0.813 -2.503 -0.643
H11 2.001 3.034 1.374
O12 -1.203 -0.919 1.141
C13 1.292 3.311 0.598
O14 0.947 -1.381 0.422
H15 0.554 3.979 1.036
H16 1.253 -0.523 0.737
C17 0.083 1.164 -0.421
H18 -1.145 -1.670 1.742

Bonds of each atom but hydrogen, with their lengths:
Cl1: C10 1.780
C2: H4 1.089, H5 1.091, C6 1.535, C17 1.460
C6: C2 1.535, C10 1.522, O12 1.397, O14 1.399
C8: C13 1.460, C17 1.207
C10: Cl1 1.780, H3 1.085, C6 1.522, H7 1.086
O12: C6 1.397, H18 0.964
C13: C8 1.460, H9 1.088, H11 1.087, H15 1.088
O14: C6 1.399, H16 0.964
C17: C2 1.460, C8 1.207

Triple bond: C8#C17

SMILES: CC#CCC(O)(O)CCl

Atoms in the order of the SMILES: C13, C8, C17, C2, C6, O14, O12, C10, Cl1


atom x y z
H1 -2.879 -3.245 -2.319
H2 0.918 1.430 -2.171
O3 3.328 1.746 -0.190
H4 0.503 1.877 0.779
C5 -1.377 0.172 0.130
H6 -3.917 -2.530 -1.140
C7 -2.049 -1.673 -1.338
O8 1.825 1.658 -1.953
C9 -2.329 -0.692 -0.299
C10 1.474 0.142 1.498
C11 1.711 0.622 2.720
H12 -1.608 0.870 0.927
H13 1.712 -0.892 1.270
B14 2.081 1.461 -0.639
N15 -3.081 -2.491 -1.688
H16 -3.310 -0.647 0.148
H17 0.107 -0.462 -1.028
H18 1.468 1.647 2.976
H19 3.430 1.530 0.739
O20 -0.955 -1.772 -1.901
N21 -0.125 0.283 -0.377
C22 0.933 0.958 0.360
H23 2.140 0.005 3.495

Bonds of each atom but hydrogen, with their lengths:
O3: B14 1.356, H19 0.959
C5: C9 1.355, H12 1.084, N21 1.355
C7: C9 1.456, N15 1.363, O20 1.234
O8: H2 0.960, B14 1.353
C9: C5 1.355, C7 1.456, H16 1.079
C10: C11 1.334, H13 1.085, C22 1.501
C11: C10 1.334, H18 1.084, H23 1.080
B14: O3 1.356, O8 1.353, C22 1.603
N15: H1 1.004, H6 1.000, C7 1.363
O20: C7 1.234
N21: C5 1.355, H17 1.016, C22 1.455
C22: H4 1.098, C10 1.501, B14 1.603, N21 1.455

Double bonds: C5=C9, C7=O20, C10=C11

C22 [C@H]: H4, N21, B14 anticlockwise seen from C10
C5=C9 Z: N21 and C7 on the same side

SMILES: C=C[C@H](N/C=C\C(N)=O)B(O)O

Atoms in the order of the SMILES: C11, C10, C22, N21, C5, C9, C7, N15, O20, B14, O8, O3


atom x y z
C1 0.256 -0.063 0.211
Cl2 0.575 -4.770 -1.845
H3 -0.116 3.824 2.357
H4 0.963 1.802 1.986
H5 -0.923 -0.655 -1.430
H6 -0.812 -2.946 -2.471
C7 0.201 2.127 1.289
H8 1.131 -2.593 -0.112
C9 -0.246 1.280 0.344
C10 -0.160 -0.949 -0.718
H11 -1.007 1.611 -0.356
C12 -0.054 -3.168 -1.736
C13 0.365 -2.292 -0.816
N14 -0.171 3.453 1.424
H15 1.022 -0.373 0.916
H16 -1.024 3.714 0.958

Bonds of each atom but hydrogen, with their lengths:
C1: C9 1.440, C10 1.349, H15 1.086
Cl2: C12 1.725
C7: H4 1.083, C9 1.345, N14 1.384
C9: C1 1.440, C7 1.345, H11 1.086
C10: C1 1.349, H5 1.084, C13 1.445
C12: Cl2 1.725, H6 1.079, C13 1.338
C13: H8 1.083, C10 1.445, C12 1.338
N14: H3 1.006, C7 1.384, H16 1.006

Double bonds: C1=C10, C7=C9, C12=C13

C7=C9 E: N14 and C1 on opposite sides
C1=C10 E: C9 and C13 on opposite sides
C13=C12 E: C10 and Cl2 on opposite sides

SMILES: N/C=C/C=C/C=C/Cl

Atoms in the order of the SMILES: N14, C7, C9, C1, C10, C13, C12, Cl2


atom x y z
O1 -2.192 -2.712 0.141
C2 2.713 2.388 0.599
H3 3.347 2.166 -0.255
O4 -0.039 0.256 -1.944
C5 -0.055 -0.704 0.052
C6 -2.380 -2.485 -1.023
C7 -0.609 -0.696 -1.182
N8 0.933 0.918 -1.181
H9 1.391 1.933 3.346
C10 0.916 0.343 -0.004
C11 -1.658 -1.482 -1.882
H12 3.317 2.884 1.358
H13 0.205 2.237 2.057
H14 0.243 0.673 2.900
H15 -2.404 -0.811 -2.313
H16 -0.299 -1.354 0.871
C17 0.852 1.488 2.510
H18 -3.736 -3.760 -1.158
H19 -1.224 -2.020 -2.726
P20 2.079 0.825 1.311
H21 1.908 3.047 0.278
O22 -3.309 -3.132 -1.754

Bonds of each atom but hydrogen, with their lengths:
O1: C6 1.201
C2: H3 1.087, H12 1.089, P20 1.831, H21 1.089
O4: C7 1.346, N8 1.402
C5: C7 1.353, C10 1.429, H16 1.074
C6: O1 1.201, C11 1.505, O22 1.348
C7: O4 1.346, C5 1.353, C11 1.486
N8: O4 1.402, C10 1.310
C10: C5 1.429, N8 1.310, P20 1.820
C11: C6 1.505, C7 1.486, H15 1.092, H19 1.091
C17: H9 1.090, H13 1.088, H14 1.090, P20 1.839
P20: C2 1.831, C10 1.820, C17 1.839
O22: C6 1.348, H18 0.965

Double bond: O1=C6
Aromatic bonds: O4:C7, O4:N8, C5:C7, C5:C10, N8:C10

SMILES: CP(C)c1cc(CC(=O)O)on1

Atoms in the order of the SMILES: C2, P20, C17, C10, C5, C7, C11, C6, O1, O22, O4, N8